## Acidities of CC(C)CSC[N+](=O)[O-] (computed, isolated molecules, 298.15 K, ±0.02 eV)

| ion formed | atom | deprotonation enthalpy (eV) |
| --- | --- | --- |
| CC(C)CS[CH-][N+](=O)[O-] | C | 14.967 |